**Computed electron affinities of radicals (gas phase, 298.15 K, machine-learned potential, ±2 kJ/mol)**

radical	anion	electron affinity (kJ/mol)
[CH2]C(=O)COCC(=O)O	[CH2-]C(=O)COCC(=O)O	295.5
CC(=O)CO[CH]C(=O)O	CC(=O)CO[CH-]C(=O)O	172.8
CC(=O)COCC([O])=O	CC(=O)COCC(=O)[O-]	388.0
C=CCC([NH])(N)O	C=CCC([NH-])(N)O	157.7
C=CCC(N)(N)[O]	C=CCC(N)(N)[O-]	233.7
C=CC(=O)[CH]NC(C)=O	C=CC(=O)[CH-]NC(C)=O	195.4
C=CC(=O)C[N]C(C)=O	C=CC(=O)C[N-]C(C)=O	304.7
[CH2]C(=O)NCC(=O)C=C	C=CC(=O)CNC([CH2-])=O	178.4
N#CC1=C[N]C=C1	N#Cc1cc[n-]c1	303.4
CC(C[CH]C=O)N(C)C	CC(C[CH-]C=O)N(C)C	177.9